Computed bonds broken and formed (gas phase, 298.15 K, bond dissociation enthalpies in kcal/mol, ±0.5 kcal/mol)

[N-]=[N+]=NC(=O)c1ncccc1C1CC1 + CCl (chloromethane) -> C (methane) + [N-]=[N+]=NC(=O)c1ncccc1C1(Cl)CC1; broken H-C in [N-]=[N+]=NC(=O)c1ncccc1C1CC1 97.5, C-Cl in CCl (chloromethane) 83.6; formed H-C in C (methane) 104.7, C-Cl in [N-]=[N+]=NC(=O)c1ncccc1C1(Cl)CC1 79.3; ΔH 181.1 - 184.0 = -2.9 kcal/mol

Nc1cncs1 + C (methane) -> CNc1cncs1 + [H][H] (hydrogen); broken N-H in Nc1cncs1 82.7, C-H in C (methane) 104.7; formed N-C in CNc1cncs1 64.9, H-H in [H][H] (hydrogen) 104.1; ΔH 187.4 - 169.0 = 18.4 kcal/mol

CC(=O)NCC(=O)B(O)O + [H][H] (hydrogen) -> CC(N)=O (acetamide) + CC(=O)B(O)O; broken N-C in CC(=O)NCC(=O)B(O)O 88.8, H-H in [H][H] (hydrogen) 104.1; formed N-H in CC(N)=O (acetamide) 111.6, C-H in CC(=O)B(O)O 94.1; ΔH 192.9 - 205.7 = -12.8 kcal/mol